## Computed vibrations of C1C[C@H]2CCO[C@@H]2CCN1, C8H15NO (gas phase, harmonic)

Vibrational wavenumbers, cm⁻¹: 70, 119, 178, 204, 292, 304, 351, 415, 454, 487, 538, 599, 670, 762, 797, 848, 865, 898, 917, 933, 971, 987, 1012, 1047, 1062, 1094, 1107, 1139, 1147, 1182, 1191, 1208, 1222, 1242, 1264, 1276, 1305, 1323, 1344, 1352, 1354, 1376, 1388, 1391, 1406, 1420, 1432, 1485, 1486, 1489, 1498, 1504, 1512, 1536, 2942, 2960, 2972, 3016, 3025, 3037, 3040, 3047, 3069, 3081, 3083, 3091, 3094, 3109, 3558
Zero-point energy: 6.235 eV
Entropy at 298.15 K (vibrations below 60 cm^-1 counted as 60): 385.2 J/(mol K)
Rotational constants (GHz): 2.343, 1.120, 0.825